**Vibrations, calculated (gas phase, harmonic)**

O=C(N[C@H]1C[C@@H]2CCOC[C@@H]2C1)c1cccnn1, C13H17N3O2:

Harmonic vibrations (cm^-1): 12, 26, 38, 69, 103, 154, 165, 168, 217, 259, 291, 336, 366, 377, 400, 413, 434, 466, 507, 512, 583, 611, 637, 653, 692, 729, 735, 774, 800, 844, 853, 860, 882, 893, 904, 962, 971, 977, 988, 1023, 1033, 1041, 1056, 1058, 1065, 1073, 1096, 1117, 1133, 1155, 1166, 1170, 1188, 1201, 1212, 1238, 1251, 1272, 1284, 1300, 1305, 1314, 1331, 1336, 1345, 1362, 1380, 1395, 1406, 1409, 1420, 1425, 1469, 1483, 1496, 1500, 1504, 1511, 1570, 1601, 1628, 1738, 2975, 2981, 3027, 3036, 3039, 3049, 3058, 3082, 3087, 3093, 3106, 3109, 3111, 3196, 3212, 3228, 3590
Zero-point energy: 185.4 kcal/mol
Entropy at 298.15 K (vibrations below 60 cm^-1 counted as 60): 516.5 J/(mol K)
Rotational constants (GHz): 1.413, 0.166, 0.155

O=C(N[C@@H]1C[C@@H]2CCOC[C@@H]2C1)c1cccnn1, C13H17N3O2:

Harmonic vibrations (cm^-1): 20, 24, 48, 73, 103, 150, 179, 181, 222, 274, 303, 315, 370, 377, 396, 423, 428, 466, 510, 515, 580, 589, 638, 679, 708, 732, 740, 774, 799, 818, 853, 865, 879, 885, 916, 952, 969, 977, 1021, 1024, 1031, 1041, 1046, 1056, 1065, 1072, 1097, 1103, 1116, 1159, 1168, 1181, 1190, 1196, 1209, 1236, 1254, 1256, 1280, 1296, 1310, 1317, 1333, 1337, 1348, 1366, 1382, 1394, 1404, 1407, 1420, 1424, 1469, 1483, 1489, 1500, 1506, 1510, 1565, 1601, 1628, 1736, 2975, 2980, 3025, 3036, 3041, 3050, 3057, 3081, 3083, 3092, 3107, 3109, 3111, 3196, 3211, 3226, 3591
Zero-point energy: 185.5 kcal/mol
Entropy at 298.15 K (vibrations below 60 cm^-1 counted as 60): 514.6 J/(mol K)
Rotational constants (GHz): 0.947, 0.204, 0.184

O=C(N[C@H]1C[C@@H]2CCSCC[C@]2([N+](=O)[O-])O1)n1ccnn1, C11H15N5O4S:

Harmonic vibrations (cm^-1): 27, 28, 37, 52, 84, 91, 104, 121, 168, 184, 208, 230, 240, 258, 274, 296, 322, 340, 375, 398, 438, 455, 477, 523, 563, 592, 626, 648, 659, 684, 694, 706, 730, 759, 770, 803, 808, 833, 848, 862, 893, 894, 917, 954, 958, 980, 987, 1011, 1022, 1042, 1061, 1071, 1085, 1105, 1120, 1152, 1174, 1186, 1196, 1218, 1223, 1233, 1256, 1263, 1277, 1300, 1302, 1319, 1329, 1335, 1347, 1372, 1374, 1391, 1400, 1406, 1418, 1468, 1474, 1480, 1482, 1492, 1504, 1531, 1566, 1607, 1811, 3028, 3037, 3057, 3072, 3074, 3077, 3090, 3100, 3114, 3119, 3128, 3138, 3285, 3309, 3570
Zero-point energy: 176.6 kcal/mol
Entropy at 298.15 K (vibrations below 60 cm^-1 counted as 60): 581.1 J/(mol K)
Rotational constants (GHz): 0.744, 0.138, 0.127

O=C(N[C@H]1C[C@@H]2CCSCC[C@@]2([N+](=O)[O-])O1)n1ccnn1, C11H15N5O4S:

Harmonic vibrations (cm^-1): 26, 31, 38, 53, 92, 112, 124, 157, 167, 173, 193, 210, 231, 252, 292, 325, 331, 351, 377, 436, 443, 491, 501, 520, 556, 566, 583, 627, 671, 676, 706, 711, 721, 748, 775, 789, 809, 820, 853, 874, 886, 889, 894, 958, 967, 994, 1016, 1018, 1026, 1053, 1058, 1066, 1098, 1113, 1124, 1132, 1163, 1201, 1207, 1224, 1229, 1234, 1244, 1272, 1293, 1301, 1301, 1326, 1341, 1345, 1351, 1361, 1380, 1392, 1401, 1417, 1421, 1466, 1475, 1476, 1476, 1492, 1502, 1529, 1579, 1603, 1810, 3030, 3049, 3065, 3072, 3076, 3084, 3101, 3109, 3112, 3120, 3138, 3144, 3286, 3309, 3598
Zero-point energy: 177.0 kcal/mol
Entropy at 298.15 K (vibrations below 60 cm^-1 counted as 60): 574.9 J/(mol K)
Rotational constants (GHz): 0.614, 0.160, 0.145

O=C(N[C@H]1C[C@H]2CNCC[C@H]2CN1)N[C@@]12COCC[C@]13CCN[C@@H]32, C17H29N5O2:

Harmonic vibrations (cm^-1): 19, 20, 38, 67, 82, 86, 112, 150, 161, 191, 194, 206, 216, 243, 252, 282, 313, 330, 344, 369, 375, 386, 403, 417, 436, 458, 475, 478, 490, 523, 539, 568, 588, 601, 606, 628, 648, 697, 732, 767, 775, 780, 790, 803, 811, 818, 859, 873, 882, 894, 903, 920, 938, 948, 956, 958, 963, 993, 1003, 1024, 1031, 1042, 1044, 1055, 1067, 1069, 1079, 1095, 1104, 1118, 1138, 1148, 1157, 1168, 1178, 1181, 1184, 1185, 1203, 1206, 1213, 1217, 1235, 1247, 1252, 1256, 1273, 1276, 1280, 1304, 1309, 1320, 1324, 1332, 1340, 1344, 1353, 1361, 1368, 1372, 1380, 1382, 1391, 1396, 1413, 1425, 1436, 1443, 1462, 1480, 1481, 1485, 1487, 1489, 1493, 1496, 1501, 1511, 1514, 1520, 1521, 1533, 1536, 1748, 2923, 2936, 3002, 3010, 3016, 3030, 3031, 3034, 3037, 3044, 3048, 3052, 3068, 3073, 3079, 3082, 3086, 3099, 3102, 3107, 3110, 3120, 3123, 3218, 3536, 3537, 3541, 3574, 3613
Zero-point energy: 296.7 kcal/mol
Entropy at 298.15 K (vibrations below 60 cm^-1 counted as 60): 619.7 J/(mol K)
Rotational constants (GHz): 0.651, 0.091, 0.086

O=C(N[C@H]1C[C@H]2CNCN[C@H]2C1)[C@H]1CCCNC1, C13H24N4O:

Harmonic vibrations (cm^-1): 10, 20, 26, 52, 80, 136, 172, 179, 205, 219, 248, 296, 304, 331, 373, 383, 400, 425, 439, 449, 472, 500, 520, 531, 576, 646, 671, 748, 757, 770, 780, 794, 829, 842, 852, 884, 890, 895, 933, 956, 966, 978, 983, 990, 1023, 1037, 1053, 1062, 1071, 1075, 1106, 1114, 1130, 1147, 1152, 1159, 1175, 1185, 1188, 1201, 1219, 1233, 1241, 1249, 1274, 1281, 1297, 1306, 1311, 1330, 1338, 1344, 1345, 1353, 1360, 1369, 1380, 1382, 1395, 1399, 1417, 1422, 1429, 1481, 1483, 1488, 1489, 1494, 1498, 1499, 1505, 1505, 1511, 1517, 1541, 1731, 2941, 2965, 3016, 3030, 3032, 3036, 3037, 3041, 3045, 3047, 3050, 3074, 3076, 3081, 3083, 3085, 3095, 3114, 3115, 3119, 3500, 3525, 3536, 3643
Zero-point energy: 238.9 kcal/mol
Entropy at 298.15 K (vibrations below 60 cm^-1 counted as 60): 540.8 J/(mol K)
Rotational constants (GHz): 1.208, 0.151, 0.149